Reaction thermochemistry, computed (isolated molecules, 298.15 K, machine-learned potential, ±0.6 kcal/mol)

reaction: type; reaction enthalpy (kcal/mol)
- CC(C)C(Cl)CC(C)(C)C + hydrogen chloride, Cl -> CC(C)CCC(C)(C)C + chlorine, ClCl: reverse of the chlorination of a saturated carbon; 30.6
- CC(C)CCC(C)(C)CCl + hydrogen chloride, Cl -> CC(C)CCC(C)(C)C + chlorine, ClCl: reverse of the chlorination of a saturated carbon; 29.3
- ethane, CC + CCCCC(C)(C)C -> CC(C)CCC(C)(C)C + methane, C: reverse of the exchange of groups with methane; -3.9
- CS(=O)c1ncsn1 + water, O -> CSc1ncsn1 + hydrogen peroxide, OO: reverse of the oxidation of the sulfur atom with hydrogen peroxide; 43.0
- CSc1nsc(Cl)n1 + hydrogen chloride, Cl -> CSc1ncsn1 + chlorine, ClCl: reverse of the chlorination of the aromatic ring; 26.5
- ClCSc1ncsn1 + hydrogen chloride, Cl -> CSc1ncsn1 + chlorine, ClCl: reverse of the chlorination of a saturated carbon; 25.1
- CSc1nsc([N+](=O)[O-])n1 + water, O -> CSc1ncsn1 + nitric acid, O[N+](=O)[O-]: reverse of the nitration of the aromatic ring with nitric acid; 20.5
- ClC1CC2CCC2C1 + hydrogen chloride, Cl -> C1CC2CCC2C1 + chlorine, ClCl: reverse of the chlorination of a saturated carbon; 31.3
- ethylcyclopentane, CCC1CCCC1 -> C1CC2CCC2C1 + hydrogen, [H][H]: reverse of the opening of the four-membered ring with hydrogen; 31.6
- CC1CCCC1C -> C1CC2CCC2C1 + hydrogen, [H][H]: reverse of the opening of the four-membered ring with hydrogen; 34.0
- ClC1CC2CCCC12 + hydrogen chloride, Cl -> C1CC2CCC2C1 + chlorine, ClCl: reverse of the chlorination of a saturated carbon; 32.4
- CCS + CC[N+](=O)[O-] -> CC(S)C[N+](=O)[O-] + methane, C: reverse of the exchange of groups with methane; -3.9
- CC(S)C(Cl)[N+](=O)[O-] + hydrogen chloride, Cl -> CC(S)C[N+](=O)[O-] + chlorine, ClCl: reverse of the chlorination of a saturated carbon; 24.6
- CC(S)(Cl)C[N+](=O)[O-] + hydrogen chloride, Cl -> CC(S)C[N+](=O)[O-] + chlorine, ClCl: reverse of the chlorination of a saturated carbon; 25.9
- CC(S)CN + 2 water, O -> CC(S)C[N+](=O)[O-] + 3 hydrogen, [H][H]: reverse of the reduction of the nitro group with hydrogen; 104.3
- NC=CC(Br)CCF -> NC=CC=CCF + hydrogen bromide, Br: reverse of the addition of hydrogen bromide to the C=C bond; 14.1
- NC=CC1CC=CCC1CF -> NC=CC=CCF + 1,3-butadiene, C=CC=C: reverse of the Diels-Alder reaction with 1,3-butadiene; 36.2
- NC1C=CC(CF)CC1 -> NC=CC=CCF + ethylene, C=C: reverse of the Diels-Alder reaction with ethylene; 35.0
- NC=CC(Br)C(Br)CF -> NC=CC=CCF + bromine, BrBr: reverse of the addition of bromine to the C=C bond; 24.5
- NC=CC=CC(F)Cl + hydrogen chloride, Cl -> NC=CC=CCF + chlorine, ClCl: reverse of the chlorination of a saturated carbon; 31.5
- NC1CC=CCC1C=CCF -> NC=CC=CCF + 1,3-butadiene, C=CC=C: reverse of the Diels-Alder reaction with 1,3-butadiene; 31.6
- CC=CC=CN + fluoromethane, CF -> NC=CC=CCF + methane, C: reverse of the exchange of groups with methane; -5.4
- NC=CC(Cl)CCF -> NC=CC=CCF + hydrogen chloride, Cl: reverse of the addition of hydrogen chloride to the C=C bond; 12.2
- CC(=O)OCNC(F)Cl + hydrogen chloride, Cl -> CC(=O)OCNCF + chlorine, ClCl: reverse of the chlorination of a saturated carbon; 29.5
- acetic acid, CC(=O)O + OCNCF -> CC(=O)OCNCF + water, O: reverse of the hydrolysis of the C(=O)-O bond; -3.0
- O=C(CCl)OCNCF + hydrogen chloride, Cl -> CC(=O)OCNCF + chlorine, ClCl: reverse of the chlorination of a saturated carbon; 22.6
- ethane, CC + O=COCNCF -> CC(=O)OCNCF + methane, C: reverse of the exchange of groups with methane; -12.0